Relaxed molecules: calculated positions (pm); atoms in the order of the SMILES, hydrogens last

CN(C)C[C@](N)(O)[SiH3]

atom x y z
C1 189.5 -111.1 129.3
N2 70.3 -35.8 93.3
C3 -38.0 -69.3 184.6
C4 32.8 -58.9 -45.9
C5 -22.0 67.7 -112.4
N6 -27.1 42.1 -253.9
O7 68.6 175.1 -83.0
Si8 -197.5 122.6 -62.5
H9 174.5 -219.6 120.5
H10 272.3 -82.1 64.9
H11 216.5 -88.7 232.4
H12 -127.4 -12.1 161.2
H13 -8.4 -44.8 286.6
H14 -63.3 -176.3 180.2
H15 -38.1 -141.9 -57.0
H16 123.4 -85.1 -101.3
H17 -58.6 124.2 -304.0
H18 65.7 19.7 -288.2
H19 96.9 158.5 8.2
H20 -290.7 8.0 -55.7
H21 -195.6 190.5 68.5
H22 -243.5 217.5 -165.9

Bonds of each atom but hydrogen, with their lengths:
C1: N2 145.5, H9 109.9, H10 108.8, H11 108.9
N2: C1 145.5, C3 145.6, C4 146.0
C3: N2 145.6, H12 108.7, H13 109.0, H14 110.0
C4: N2 146.0, C5 153.1, H15 109.7, H16 109.4
C5: C4 153.1, N6 143.9, O7 143.6, Si8 190.5
N6: C5 143.9, H17 101.2, H18 101.4
O7: C5 143.6, H19 96.9
Si8: C5 190.5, H20 147.9, H21 147.6, H22 147.7

CN(C=O)Cc1ccc(C(F)(F)F)cc1

atom x y z
C1 115.7 235.6 -149.9
N2 171.7 102.7 -156.7
C3 187.9 37.9 -274.4
O4 222.9 -78.1 -286.1
C5 194.6 31.9 -32.0
C6 66.3 -16.7 30.4
C7 -7.7 -116.7 -33.2
C8 -127.2 -161.0 21.5
C9 -173.6 -105.3 140.3
C10 -300.5 -156.2 201.8
F11 -362.1 -62.3 274.5
F12 -277.6 -259.8 283.9
F13 -387.4 -198.6 109.4
C14 -101.0 -6.0 204.6
C15 18.7 38.0 149.1
H16 101.6 273.9 -250.7
H17 182.7 302.7 -96.1
H18 19.1 234.6 -99.2
H19 166.6 102.2 -361.0
H20 259.4 -52.5 -55.5
H21 246.9 98.6 36.7
H22 29.3 -159.2 -125.6
H23 -184.4 -238.2 -27.9
H24 -137.8 37.1 296.5
H25 75.6 115.5 199.0

Bonds of each atom but hydrogen, with their lengths:
C1: N2 144.4, H16 108.7, H17 109.0, H18 109.1
N2: C1 144.4, C3 135.3, C5 145.2
C3: N2 135.3, O4 121.7, H19 109.9
O4: C3 121.7
C5: N2 145.2, C6 150.7, H20 109.0, H21 109.1
C6: C5 150.7, C7 139.7, C15 139.1
C7: C6 139.7, C8 138.7, H22 108.2
C8: C7 138.7, C9 139.2, H23 108.0
C9: C8 139.2, C10 149.9, C14 138.8
C10: C9 149.9, F11 133.8, F12 134.2, F13 133.7
F11: C10 133.8
F12: C10 134.2
F13: C10 133.7
C14: C9 138.8, C15 139.1, H24 108.0
C15: C6 139.1, C14 139.1, H25 108.3

C[C@](N)(C#N)CS

atom x y z
C1 118.0 77.4 -58.9
C2 -16.4 18.2 -18.8
N3 -106.5 24.7 -133.4
C4 -70.2 93.2 97.5
N5 -115.8 150.7 187.1
C6 -4.6 -129.8 20.1
S7 99.6 -165.1 163.2
H8 105.9 181.6 -87.9
H9 188.5 71.9 23.7
H10 156.6 21.3 -143.8
H11 -113.8 119.9 -166.9
H12 -199.7 -5.1 -107.5
H13 40.7 -182.0 -64.1
H14 -103.9 -171.6 35.7
H15 21.7 -105.3 254.0

Bonds of each atom but hydrogen, with their lengths:
C1: C2 152.2, H8 108.8, H9 108.7, H10 108.8
C2: C1 152.2, N3 145.9, C4 148.5, C6 153.5
N3: C2 145.9, H11 101.2, H12 101.2
C4: C2 148.5, N5 115.8
N5: C4 115.8
C6: C2 153.5, S7 180.5, H13 108.9, H14 108.9
S7: C6 180.5, H15 133.8

CC(=O)C[SiH2]OCc1cccs1

atom x y z
C1 39.3 210.5 -12.9
C2 77.1 111.0 -119.0
O3 185.2 55.6 -120.2
C4 -26.2 81.2 -225.0
Si5 -56.8 -102.8 -245.2
O6 -100.7 -175.7 -105.2
C7 -9.1 -209.4 -1.8
C8 -19.5 -115.1 113.7
C9 82.6 -60.5 186.3
C10 36.6 20.5 293.9
C11 -99.6 26.2 299.7
S12 -172.6 -67.0 175.8
H13 121.5 224.8 56.4
H14 -48.4 174.1 41.1
H15 11.9 305.2 -59.6
H16 -119.4 134.7 -206.7
H17 13.9 115.4 -321.0
H18 65.6 -166.1 -297.7
H19 -170.1 -121.2 -337.3
H20 94.1 -208.4 -38.0
H21 -33.2 -310.9 29.8
H22 186.6 -76.1 161.8
H23 101.5 72.9 362.3
H24 -160.9 81.1 369.2

Bonds of each atom but hydrogen, with their lengths:
C1: C2 150.3, H13 108.5, H14 109.2, H15 109.1
C2: C1 150.3, O3 121.5, C4 151.0
O3: C2 121.5
C4: C2 151.0, Si5 187.6, H16 109.0, H17 109.5
Si5: C4 187.6, O6 163.8, H18 147.5, H19 147.2
O6: Si5 163.8, C7 142.2
C7: O6 142.2, C8 149.5, H20 109.4, H21 109.0
C8: C7 149.5, C9 136.7, S12 172.1
C9: C8 136.7, C10 142.3, H22 108.0
C10: C9 142.3, C11 136.4, H23 107.9
C11: C10 136.4, S12 171.4, H24 107.7
S12: C8 172.1, C11 171.4

CCCOC(=O)OCc1ccc(Cl)cc1

atom x y z
C1 -306.2 164.7 -10.3
C2 -200.4 237.2 71.6
C3 -100.9 312.2 -14.3
O4 -33.1 223.8 -106.0
C5 68.1 155.7 -53.4
O6 109.3 164.8 59.5
O7 117.3 75.8 -148.2
C8 222.8 -12.1 -103.8
C9 167.4 -134.7 -37.4
C10 120.2 -240.6 -114.9
C11 66.7 -354.0 -55.6
C12 61.0 -360.9 83.1
Cl13 -5.3 -502.2 158.1
C14 107.2 -256.9 162.4
C15 160.2 -143.8 101.4
H16 -260.8 90.2 -75.3
H17 -361.5 234.5 -73.3
H18 -377.5 114.1 54.5
H19 -146.3 167.2 135.1
H20 -247.3 310.3 137.8
H21 -26.6 363.4 46.4
H22 -151.0 383.6 -79.2
H23 288.8 42.5 -37.0
H24 275.6 -38.0 -195.1
H25 125.2 -234.3 -222.8
H26 30.4 -436.3 -115.2
H27 101.5 -264.7 269.9
H28 195.2 -61.3 161.9

Bonds of each atom but hydrogen, with their lengths:
C1: C2 152.2, H16 108.8, H17 109.1, H18 108.8
C2: C1 152.2, C3 151.3, H19 108.9, H20 109.2
C3: C2 151.3, O4 144.3, H21 108.7, H22 108.7
O4: C3 144.3, C5 132.8
C5: O4 132.8, O6 120.5, O7 133.4
O6: C5 120.5
O7: C5 133.4, C8 144.3
C8: O7 144.3, C9 150.0, H23 108.6, H24 108.6
C9: C8 150.0, C10 139.5, C15 139.3
C10: C9 139.5, C11 138.7, H25 108.2
C11: C10 138.7, C12 139.0, H26 107.9
C12: C11 139.0, Cl13 173.2, C14 138.7
Cl13: C12 173.2
C14: C12 138.7, C15 139.0, H27 107.9
C15: C9 139.3, C14 139.0, H28 108.1

COC[C@H]1C(=O)NC(=O)[C@@H]1c1ccc(C)cc1

atom x y z
C1 115.6 271.5 -326.6
O2 135.1 161.2 -240.9
C3 23.7 75.0 -240.7
C4 59.4 -47.0 -159.2
C5 170.7 -127.2 -224.8
O6 180.7 -157.0 -341.1
N7 258.2 -164.4 -124.5
C8 227.6 -113.6 0.8
O9 286.9 -140.2 102.0
C10 110.3 -17.9 -17.0
C11 5.5 -27.0 90.0
C12 -41.5 -150.6 134.4
C13 -142.8 -158.1 228.9
C14 -200.4 -42.5 281.9
C15 -312.2 -50.7 382.0
C16 -152.4 80.7 238.1
C17 -50.8 88.5 143.5
H18 100.7 238.5 -429.7
H19 28.9 330.6 -295.6
H20 204.9 333.0 -321.1
H21 -0.8 44.2 -342.9
H22 -63.6 125.4 -197.5
H23 -27.9 -112.6 -154.6
H24 337.8 -223.9 -141.0
H25 154.5 82.0 -16.5
H26 2.5 -241.9 96.3
H27 -177.2 -254.9 262.9
H28 -308.0 32.4 452.3
H29 -307.5 -143.6 438.5
H30 -409.1 -47.1 332.2
H31 -194.5 171.8 278.8
H32 -14.3 185.2 111.5

Bonds of each atom but hydrogen, with their lengths:
C1: O2 141.0, H18 109.3, H19 109.4, H20 108.6
O2: C1 141.0, C3 140.9
C3: O2 140.9, C4 151.0, H21 109.5, H22 109.7
C4: C3 151.0, C5 152.1, C10 153.8, H23 109.3
C5: C4 152.1, O6 120.5, N7 138.2
O6: C5 120.5
N7: C5 138.2, C8 138.6, H24 100.7
C8: N7 138.6, O9 120.3, C10 152.4
O9: C8 120.3
C10: C4 153.8, C8 152.4, C11 150.0, H25 109.2
C11: C10 150.0, C12 139.5, C17 139.2
C12: C11 139.5, C13 138.7, H26 108.3
C13: C12 138.7, C14 139.6, H27 108.2
C14: C13 139.6, C15 150.3, C16 139.3
C15: C14 150.3, H28 108.9, H29 108.8, H30 109.0
C16: C14 139.3, C17 139.0, H31 108.3
C17: C11 139.2, C16 139.0, H32 108.2

N#C[C@H](C[SiH3])c1ccc(F)cc1

atom x y z
N1 -196.7 -321.5 -35.7
C2 -132.5 -237.1 10.5
C3 -55.0 -127.1 69.4
C4 -148.8 -34.8 150.0
Si5 -61.9 110.8 231.4
C6 21.0 -51.1 -37.3
C7 154.7 -18.3 -17.5
C8 223.9 58.1 -110.9
C9 156.7 100.4 -223.9
F10 222.4 174.0 -314.7
C11 23.9 69.0 -247.1
C12 -43.6 -7.4 -152.9
H13 17.3 -172.1 137.6
H14 -226.8 3.4 83.8
H15 -199.3 -93.4 227.1
H16 59.7 62.7 300.3
H17 -23.8 213.0 132.3
H18 -153.4 170.5 330.6
H19 205.8 -52.4 71.6
H20 327.8 84.2 -97.2
H21 -24.3 103.3 -337.5
H22 -147.0 -34.1 -170.2

Bonds of each atom but hydrogen, with their lengths:
N1: C2 115.7
C2: N1 115.7, C3 146.9
C3: C2 146.9, C4 154.3, C6 151.4, H13 109.1
C4: C3 154.3, Si5 188.1, H14 109.2, H15 109.2
Si5: C4 188.1, H16 147.8, H17 147.4, H18 147.6
C6: C3 151.4, C7 139.1, C12 139.4
C7: C6 139.1, C8 139.1, H19 108.2
C8: C7 139.1, C9 138.1, H20 108.0
C9: C8 138.1, F10 134.1, C11 138.4
F10: C9 134.1
C11: C9 138.4, C12 138.8, H21 108.0
C12: C6 139.4, C11 138.8, H22 108.2

C3 [C@H]: H13, C4, C6 anticlockwise seen from C2

O=C[C@H]1C(=O)NC(=O)[C@H]1O

atom x y z
O1 -5.2 -184.5 123.0
C2 47.7 -170.2 15.3
C3 73.3 -34.3 -46.2
C4 -43.1 -11.7 -142.9
O5 -57.4 -60.7 -251.8
N6 -132.1 71.4 -78.3
C7 -88.5 117.9 45.7
O8 -155.4 177.4 125.3
C9 60.0 81.1 54.6
O10 108.3 60.2 183.0
H11 76.5 -256.8 -46.1
H12 166.7 -36.2 -101.8
H13 -223.4 92.2 -115.6
H14 114.0 167.2 14.7
H15 58.5 -12.7 221.4

Bonds of each atom but hydrogen, with their lengths:
O1: C2 120.8
C2: O1 120.8, C3 151.3, H11 110.0
C3: C2 151.3, C4 153.0, C9 153.8, H12 108.7
C4: C3 153.0, O5 120.3, N6 137.8
O5: C4 120.3
N6: C4 137.8, C7 139.4, H13 100.8
C7: N6 139.4, O8 119.8, C9 153.3
O8: C7 119.8
C9: C3 153.8, C7 153.3, O10 138.8, H14 109.2
O10: C9 138.8, H15 96.3